# Conformers, calculated (gas phase, atoms numbered as in the SMILES, hydrogens last, from a machine-learned potential, ±0.004 eV)

## CC#CC[C@@H](CO)c1cccs1

conformer: shape | relative energy (eV)
- 1: C3-C4-C5-C6 62°; C4-C5-C6-O7 -176°; C5-C6-O7-H21 -56°; C4-C5-C8-C9 128° | 0.000
- 2: C3-C4-C5-C6 63°; C4-C5-C6-O7 61°; C5-C6-O7-H21 70°; C4-C5-C8-C9 132° | 0.013
- 3: C3-C4-C5-C6 -57°; C4-C5-C6-O7 -172°; C5-C6-O7-H21 -56°; C4-C5-C8-C9 128° | 0.018
- 4: C3-C4-C5-C6 177°; C4-C5-C6-O7 63°; C5-C6-O7-H21 61°; C4-C5-C8-C9 -38° | 0.024
- 5: C3-C4-C5-C6 172°; C4-C5-C6-O7 -59°; C5-C6-O7-H21 -71°; C4-C5-C8-C9 114° | 0.065

## CC#CC[C@@H](F)CO

- 1: C3-C4-C5-F6 172°; C4-C5-C7-O8 -59°; C5-C7-O8-H17 -60° | 0.000
- 2: C3-C4-C5-F6 174°; C4-C5-C7-O8 180°; C5-C7-O8-H17 56° | 0.003
- 3: C3-C4-C5-F6 -67°; C4-C5-C7-O8 177°; C5-C7-O8-H17 59° | 0.042
- 4: C3-C4-C5-F6 64°; C4-C5-C7-O8 -57°; C5-C7-O8-H17 -61° | 0.051
- 5: C3-C4-C5-F6 66°; C4-C5-C7-O8 -178°; C5-C7-O8-H17 55° | 0.053